# Reaction thermochemistry (calculated, isolated molecules, 298.15 K, ±3 kJ/mol)

reaction,type,heat of reaction (kJ/mol),ΔG (kJ/mol)
CC#CC(=O)CCCl + methane (C) → C#CC(=O)CCCl + ethane (CC),exchange of groups with methane,37,39
CC#CC(=O)CCCl → C=CC(=O)C#CC + hydrogen chloride (Cl),loss of hydrogen chloride,56,14
CC(=O)Nc1csc(C2CC2)n1 + water (O) → acetic acid (CC(=O)O) + Nc1csc(C2CC2)n1,hydrolysis of the C(=O)-N bond,17,11
CC(=O)Nc1csc(C2CC2)n1 + hydrogen ([H][H]) → CCCc1nc(NC(C)=O)cs1,opening of the three-membered ring with hydrogen,-147,-114
C1CC2CNC2S1 + chlorine (ClCl) → ClC1CC2CNC2S1 + hydrogen chloride (Cl),chlorination of a saturated carbon,-120,-117
C1CC2CNC2S1 + hydrogen peroxide (OO) → O=S1CCC2CNC21 + water (O),oxidation of the sulfur atom with hydrogen peroxide,-214,-208
C#Cc1ccc(CC)o1 + methane (C) → acetylene (C#C) + CCc1ccc(C)o1,exchange of groups with methane,24,23
C#Cc1ccc(CC)o1 + chlorine (ClCl) → C#Cc1oc(CC)cc1Cl + hydrogen chloride (Cl),chlorination of the aromatic ring,-110,-108
COC(=O)N1CCC(C(C)C)CC1=O + water (O) → CC(C)C1CCN(C(=O)O)C(=O)C1 + methanol (CO),hydrolysis of the C(=O)-O bond,-14,-16
COC(=O)N1CCC(C(C)C)CC1=O + methane (C) → propane (CCC) + COC(=O)N1CCC(C)CC1=O,exchange of groups with methane,12,4
CC(=O)Cc1cnco1 + water (O) → CC(O)(O)Cc1cnco1,hydration of the carbonyl group,-26,24
CC(=O)Cc1cnco1 + hydroxylamine (NO) → CC(Cc1cnco1)=NO + water (O),oxime formation,-47,-42